Molecules in contact, computed (gas phase, best geometry found, against the relaxed molecules far apart, ±0.1 kcal/mol)

| pair | energy gained on contact (kcal/mol) | closest contact |
| --- | --- | --- |
| ammonium ([NH4+]) with toluene (Cc1ccccc1) | 20.4 | H···C 2.24 Å |
| N#CCC=C=O with chloroform (ClC(Cl)Cl) | 5.6 | N···H 2.30 Å |
| CC(=O)OC=N with methanethiol (CS) | 4.1 | N···H 2.65 Å |
| COCCCO with 2-pyridone (O=c1cccc[nH]1) | 11.1 | O···H 1.82 Å |
| OB(O)CBr with hydrogen fluoride (F) | 9.3 | O···H 1.72 Å |
| methylamine (CN) with hydrogen ([H][H]) | 1.0 | N···H 2.68 Å |
| BrC1CCCC1 with OC=O | 2.4 | H···O 2.69 Å |
| N#C[C@@H]1C[C@@H]1O with uracil (O=c1cc[nH]c(=O)[nH]1) | 13.0 | H···O 1.77 Å |

20
[NH4+] and Cc1ccccc1, energy gained on contact 20.4 kcal/mol
N 0.5105 1.6901 1.4135
H 0.0474 2.5820 1.5684
H 1.2253 1.7838 0.6903
H -0.1613 0.9945 1.0482
H 0.9291 1.3595 2.2790
C -1.0645 -2.1356 0.8267
C -0.4533 -1.0447 -0.0054
C -1.2534 -0.0578 -0.5951
C -0.7004 0.9107 -1.4337
C 0.6688 0.9140 -1.6910
C 1.4793 -0.0552 -1.0999
C 0.9225 -1.0197 -0.2624
H -1.9703 -1.7971 1.3254
H -0.3675 -2.5054 1.5757
H -1.3378 -2.9772 0.1904
H -2.3220 -0.0702 -0.4232
H -1.3421 1.6437 -1.9020
H 1.0942 1.6435 -2.3656
H 2.5396 -0.0763 -1.3107
H 1.5558 -1.7825 0.1714

14
N#CCC=C=O and ClC(Cl)Cl, energy gained on contact 5.6 kcal/mol
N -0.6975 2.1036 -0.4378
C -0.7937 1.1123 -1.0240
C -0.9151 -0.1581 -1.7506
C -0.8995 -1.3452 -0.8243
C 0.1478 -2.1370 -0.7508
O 1.0690 -2.8392 -0.7046
H -0.0960 -0.2139 -2.4657
H -1.8399 -0.1303 -2.3256
H -1.7092 -1.5315 -0.1375
Cl -0.1939 0.1202 2.6886
C 1.1011 1.1135 2.0240
Cl 2.1490 0.1493 0.9833
Cl 2.0303 1.8716 3.3089
H 0.6476 1.8848 1.4161

17
CC(=O)OC=N and CS, energy gained on contact 4.1 kcal/mol
C 0.1635 -1.9408 1.6144
C -0.6524 -1.7279 0.3830
O -1.7719 -2.1050 0.1886
O 0.0750 -1.0096 -0.5387
C -0.5607 -0.6553 -1.6988
N 0.1026 0.0059 -2.5399
H 0.3583 -0.9718 2.0716
H 1.1201 -2.3850 1.3494
H -0.3794 -2.5799 2.3007
H -1.5905 -0.9883 -1.7570
H -0.4838 0.2082 -3.3431
C 0.9797 2.3000 0.0063
S -0.4744 1.7777 0.9495
H 0.7454 3.1578 -0.6159
H 1.2373 1.4629 -0.6370
H 1.8115 2.5250 0.6663
H -0.6804 2.9262 1.6007